Computed positions (Å) and forces (kcal/mol/Å, ±0.2), one bond to hydrogen stretched or pressed. Atoms in the order of the SMILES, hydrogens last

molecule,bond,relaxed length (Å),length (Å),"force on H, away from its neighbour (kcal/mol/Å)",energy above the relaxed shape (kcal/mol)
COCC/C=C/O,C5–H15,1.084,1.301,-94.4,12.5
C=C[C@H](N/C=C/C=O)C(F)(F)F,C5–H18,1.085,0.998,89.0,3.6

COCC/C=C/O

17
positions, forces
C 0.567 1.976 1.900 -0.3 -0.1 -0.2
O -0.177 1.288 0.923 0.0 0.3 0.7
C -0.137 -0.107 1.127 -0.4 0.1 0.2
C -0.921 -0.774 0.013 0.2 5.3 -0.5
C -0.324 -0.522 -1.337 6.0 78.4 -23.0
C 0.104 -1.502 -2.130 1.9 7.3 -5.1
O 0.667 -1.353 -3.363 -0.2 -1.7 0.5
H 1.621 1.685 1.870 0.3 0.0 -0.1
H 0.180 1.778 2.904 -0.2 0.1 0.3
H 0.482 3.038 1.687 0.1 -0.2 0.1
H -0.573 -0.353 2.104 0.1 0.1 -0.3
H 0.902 -0.458 1.121 0.2 0.1 -0.1
H -0.959 -1.848 0.207 0.5 0.1 -1.1
H -1.946 -0.399 0.052 0.1 -0.1 -0.1
H -0.212 0.717 -1.718 -7.7 -90.2 26.8
H 0.036 -2.546 -1.856 -0.5 0.3 1.0
H 0.706 -0.416 -3.569 -0.4 0.4 0.9

C=C[C@H](N/C=C/C=O)C(F)(F)F

20
positions, forces
C -1.526 1.526 2.010 0.7 0.4 -0.4
C -1.809 0.315 1.539 0.0 0.0 0.3
C -0.922 -0.449 0.594 0.0 0.2 -0.7
N 0.085 0.375 -0.010 -0.8 3.0 -1.0
C 1.288 -0.126 -0.417 -19.8 74.3 -33.9
C 2.160 0.477 -1.248 -0.3 2.4 -1.6
C 3.428 -0.168 -1.524 -1.1 0.5 0.3
O 4.292 0.279 -2.251 0.2 -0.1 -0.1
C -1.767 -1.144 -0.474 -0.6 -0.6 -0.1
F -2.409 -0.262 -1.243 0.0 0.2 0.2
F -2.683 -1.945 0.082 0.4 0.4 -0.2
F -1.005 -1.895 -1.271 0.2 -0.1 0.2
H -2.198 2.017 2.696 -0.3 0.1 0.2
H -0.619 2.046 1.734 -0.3 -0.2 0.1
H -2.716 -0.191 1.843 -0.1 -0.2 0.0
H -0.424 -1.258 1.134 0.1 -0.4 0.3
H -0.249 1.202 -0.478 -0.2 -0.5 0.4
H 1.526 -1.007 -0.014 21.1 -78.7 35.8
H 1.951 1.426 -1.723 0.4 -0.1 0.0
H 3.574 -1.140 -1.014 0.3 -0.5 0.2